Computed electron affinities of radicals (isolated molecules, 298.15 K, ±0.7 kcal/mol)

| radical | anion | electron affinity (kcal/mol) |
| --- | --- | --- |
| CN(C)C(=NO)c1cnoc1C[NH] | CN(C)C(=NO)c1cnoc1C[NH-] | 35.0 |
| CN(C)C(=NO)N([O])c1oc(C(F)(F)Cl)cc1F | CN(C)C(=NO)N([O-])c1oc(C(F)(F)Cl)cc1F | 45.0 |
| CN(C)C(=Nc1ccc([O])cc1)c1ccc(S(N)(=O)=O)cc1 | CN(C)C(=Nc1ccc([O-])cc1)c1ccc(S(N)(=O)=O)cc1 | 50.8 |
| CN(C)C(=N[O])c1cnoc1CN | CN(C)C(=N[O-])c1cnoc1CN | 51.9 |
| CN(C)C(=Nc1cocn1)N1CCCC([S])CC1 | CN(C)C(=Nc1cocn1)N1CCCC([S-])CC1 | 52.9 |
| CN(C)C(=Nc1ccc(O)cc1)c1ccc(S([NH])(=O)=O)cc1 | CN(C)C(=Nc1ccc(O)cc1)c1ccc(S([NH-])(=O)=O)cc1 | 82.1 |
| CN(C)C#Cc1cnnc(C(=O)[N]C(F)F)c1 | CN(C)C#Cc1cnnc(C(=O)[N-]C(F)F)c1 | 88.3 |